**Computed enthalpies of homolysis (gas phase, 298.15 K, from a machine-learned potential, ±0.6 kcal/mol)**

Cc1ccc(C=COCc2ccc(C)cc2)cc1:

bond,radicals formed,enthalpy of homolysis (kcal/mol)
C-O,Cc1ccc(C=C[O])cc1 + [CH2]c1ccc(C)cc1,43.4
C-H,Cc1ccc([CH]OC=Cc2ccc(C)cc2)cc1 + [H],85.3
C-H,[CH2]c1ccc(C=COCc2ccc(C)cc2)cc1 + [H],87.9
C-H,[CH2]c1ccc(COC=Cc2ccc(C)cc2)cc1 + [H],89.4
C-O,[CH]=Cc1ccc(C)cc1 + Cc1ccc(C[O])cc1,100.1
C-C,[CH2]OC=Cc1ccc(C)cc1 + Cc1cc[c]cc1,100.7
C-H,Cc1ccc([C]=COCc2ccc(C)cc2)cc1 + [H],102.8
C-C,[CH3] + Cc1ccc(COC=Cc2cc[c]cc2)cc1,103.3
C-C,Cc1ccc(C=COCc2cc[c]cc2)cc1 + [CH3],103.4
C-H,Cc1ccc(C=[C]OCc2ccc(C)cc2)cc1 + [H],107.2
C-H,Cc1[c]cc(C=COCc2ccc(C)cc2)cc1 + [H],112.2
C-H,Cc1c[c]c(COC=Cc2ccc(C)cc2)cc1 + [H],112.3
C-H,Cc1c[c]c(C=COCc2ccc(C)cc2)cc1 + [H],112.5
C-H,Cc1[c]cc(COC=Cc2ccc(C)cc2)cc1 + [H],112.5
C-C,Cc1cc[c]cc1 + [CH]=COCc1ccc(C)cc1,117.4

O=[N+]([O-])CC=CCF:

bond,radicals formed,enthalpy of homolysis (kcal/mol)
C-N,O=[N+][O-] + [CH2]C=CCF,45.6
C-H,O=[N+]([O-])[CH]C=CCF + [H],83.9
C-H,O=[N+]([O-])CC=C[CH]F + [H],84.3
C-F,[CH2]C=CC[N+](=O)[O-] + [F],96.7
C-C,[CH2][N+](=O)[O-] + [CH]=CCF,100.9
C-C,[CH]=CC[N+](=O)[O-] + [CH2]F,102.6
C-H,O=[N+]([O-])CC=[C]CF + [H],110.8
C-H,O=[N+]([O-])C[C]=CCF + [H],111.3